# Vibrations, computed (gas phase, harmonic)

## O=C(/C=C/CF)CCO, C6H9FO2

Frequencies (harmonic, cm-1): 44, 58, 107, 146, 164, 220, 229, 297, 336, 459, 532, 547, 599, 700, 783, 890, 892, 935, 982, 998, 1054, 1064, 1096, 1107, 1136, 1213, 1252, 1277, 1296, 1325, 1400, 1406, 1424, 1432, 1448, 1500, 1512, 1694, 1747, 3028, 3029, 3045, 3073, 3089, 3109, 3166, 3197, 3802
Zero-point energy: 3.957 eV
Entropy at 298.15 K (vibrations below 60 cm^-1 counted as 60): 411.1 J/(mol K)
Rotational constants (GHz): 5.049, 0.604, 0.559

## O=C(/C=C\CF)CCO, C6H9FO2

Frequencies (harmonic, cm-1): 30, 63, 108, 144, 183, 256, 293, 331, 350, 428, 524, 543, 596, 686, 725, 852, 896, 966, 978, 1048, 1055, 1063, 1068, 1100, 1116, 1213, 1226, 1256, 1260, 1366, 1393, 1401, 1432, 1446, 1453, 1480, 1512, 1666, 1731, 3029, 3031, 3075, 3076, 3111, 3124, 3172, 3192, 3806
Zero-point energy: 3.958 eV
Entropy at 298.15 K (vibrations below 60 cm^-1 counted as 60): 406.7 J/(mol K)
Rotational constants (GHz): 4.459, 0.672, 0.604

## C#CCC(=O)Nc1cccc(N)c1, C10H10N2O

Frequencies (harmonic, cm-1): 26, 60, 76, 94, 160, 221, 254, 296, 301, 314, 325, 424, 455, 510, 525, 537, 559, 588, 632, 646, 659, 669, 687, 699, 779, 796, 864, 898, 944, 948, 974, 994, 1001, 1012, 1100, 1138, 1184, 1205, 1234, 1273, 1310, 1315, 1350, 1365, 1456, 1500, 1531, 1591, 1652, 1656, 1673, 1752, 2175, 3070, 3113, 3176, 3182, 3202, 3236, 3458, 3571, 3590, 3676
Zero-point energy: 4.938 eV
Entropy at 298.15 K (vibrations below 60 cm^-1 counted as 60): 457.6 J/(mol K)
Rotational constants (GHz): 1.700, 0.442, 0.351

## NCc1c(O)cccc1F, C7H8FNO

Frequencies (harmonic, cm-1): 102, 129, 241, 253, 262, 328, 343, 428, 491, 512, 537, 580, 614, 690, 731, 793, 812, 832, 884, 904, 969, 982, 1046, 1072, 1081, 1167, 1177, 1219, 1260, 1300, 1321, 1352, 1424, 1445, 1511, 1518, 1540, 1641, 1653, 1685, 3042, 3092, 3196, 3215, 3225, 3435, 3505, 3593
Zero-point energy: 3.914 eV
Entropy at 298.15 K (vibrations below 60 cm^-1 counted as 60): 377.0 J/(mol K)
Rotational constants (GHz): 1.800, 1.376, 0.806